**Geometry and vibrations (computed, isolated molecules, Å, at the energy minimum)**

CC(C)[C@@H]1C=C[C@@H](C(N)=O)C=C1, C10H15NO:

27
C10H15NO
H -1.8856 -0.3880 -0.8775
H 1.8938 0.8591 2.1332
H 0.2546 0.9675 -2.3718
C 1.2128 -0.4956 0.6799
H 1.8278 0.8520 -1.5860
C 0.7604 -1.0345 -1.7262
C -0.1822 -1.7491 -2.6869
C 0.1727 -0.9598 -0.2950
H -2.1177 1.5303 0.5231
H -1.8761 -0.0660 2.6638
C -0.1365 1.4413 1.4978
H -0.1049 -1.9892 -0.0339
H -1.8131 0.5683 4.2773
C 1.1403 0.3407 -2.2589
C -0.6016 1.5221 2.9551
O -0.1044 2.3063 3.7390
H 1.6724 -1.6343 -1.6434
H -1.0843 -1.1629 -2.8660
H 2.1298 -1.0733 0.7159
C 1.0929 0.5762 1.4620
H 0.1440 2.4695 1.2544
H 1.6179 0.2542 -3.2345
N -1.5748 0.6433 3.3055
H 0.3016 -1.9025 -3.6512
C -1.1960 0.9610 0.5531
C -1.0627 -0.1124 -0.2287
H -0.4814 -2.7241 -2.3005

Frequencies (harmonic, cm-1): 29, 44, 71, 126, 127, 222, 244, 251, 276, 290, 328, 374, 400, 415, 476, 522, 560, 578, 586, 658, 705, 738, 779, 845, 891, 914, 931, 934, 973, 978, 992, 1008, 1013, 1032, 1090, 1106, 1124, 1160, 1188, 1210, 1223, 1266, 1284, 1325, 1347, 1368, 1372, 1389, 1407, 1416, 1424, 1449, 1493, 1499, 1512, 1517, 1619, 1682, 1728, 1766, 2981, 3016, 3030, 3035, 3040, 3104, 3107, 3111, 3117, 3149, 3151, 3172, 3181, 3597, 3735
Zero-point energy: 6.373 eV
Entropy at 298.15 K (vibrations below 60 cm^-1 counted as 60): 458.5 J/(mol K)
Rotational constants (GHz): 2.330, 0.499, 0.471

CC(C)[C@@H]1C=C[C@H](C2CCC2)C=C1, C13H20:

33
C13H20
H -1.1514 3.3061 1.2437
C -1.2748 0.8322 0.0382
C 0.8241 -2.7036 -0.1447
H 1.1583 4.1570 -0.5840
H -2.2446 1.3294 0.1771
C 1.8866 -1.6300 -0.3414
H 1.9997 -1.0334 0.5649
C 1.2209 -3.6554 0.9774
H 0.5728 3.0597 1.5933
H -0.9489 0.6368 2.2143
C 0.0913 4.0553 -0.3929
H 2.1533 -4.1654 0.7354
H 2.8509 -2.0846 -0.5691
C -0.1718 3.1133 0.8021
H -0.3625 5.0433 -0.3741
H -1.1262 -1.9492 -2.0404
H 0.4550 -4.4134 1.1469
C -1.0560 -1.3668 -1.1277
H -0.0986 2.8235 -2.2938
C -0.5376 2.9851 -1.3116
H -1.2485 -2.9521 0.2597
C -1.3659 -0.0704 -1.1547
H 0.7316 1.5010 -0.3490
H 0.7501 -3.2854 -1.0692
C -0.6319 -1.2229 1.3119
H -1.6857 0.3831 -2.0863
H -1.6119 3.1452 -1.4208
H 1.6249 -0.9556 -1.1563
C -0.5813 -2.0966 0.0932
H -0.3982 -1.6874 2.2625
H 1.3770 -3.1161 1.9124
C -0.9436 0.0738 1.2874
C -0.2572 1.9435 -0.2046

Frequencies (harmonic, cm-1): 29, 62, 72, 120, 134, 175, 213, 230, 250, 276, 310, 351, 360, 398, 446, 508, 560, 574, 581, 660, 716, 750, 790, 814, 850, 890, 907, 912, 933, 937, 958, 960, 975, 990, 997, 999, 1003, 1023, 1053, 1105, 1115, 1123, 1157, 1160, 1189, 1201, 1210, 1222, 1230, 1257, 1264, 1269, 1284, 1293, 1298, 1326, 1362, 1372, 1375, 1394, 1405, 1420, 1423, 1449, 1482, 1490, 1493, 1498, 1512, 1516, 1517, 1683, 1730, 2973, 2982, 3013, 3029, 3032, 3043, 3045, 3052, 3067, 3103, 3105, 3108, 3111, 3113, 3114, 3130, 3138, 3144, 3161, 3168
Zero-point energy: 8.135 eV
Entropy at 298.15 K (vibrations below 60 cm^-1 counted as 60): 471.9 J/(mol K)
Rotational constants (GHz): 1.656, 0.425, 0.418

CC(C)[C@@H]1C=C[C@H](Cl)C=C1, C9H13Cl:

23
C9H13Cl
C 0.0757 1.0781 1.5669
C 0.6879 -0.4837 -0.3485
H 0.4142 1.4987 2.5135
H 1.9805 -1.8186 1.6726
H -0.1629 1.7866 -2.8521
H -0.8943 0.6081 1.7333
C 1.0834 0.0611 1.0468
H -0.7644 -2.0088 0.3295
Cl -2.8362 1.5918 -1.5631
H 2.0449 0.5661 0.9102
C 1.2864 -1.0673 2.0507
H 1.6879 -0.6771 2.9855
H 1.7026 1.1162 -1.4752
H -1.9616 0.0358 -3.0469
H 0.3430 -1.5618 2.2839
H -0.0710 1.8951 0.8613
C -1.6093 0.3335 -2.0613
C -0.6441 -1.1668 -0.3405
C -1.6757 -0.8031 -1.1030
H -2.6176 -1.3319 -1.0440
H 1.4484 -1.2330 -0.6028
C 0.7531 0.6027 -1.3754
C -0.2708 0.9783 -2.1413

Frequencies (harmonic, cm-1): 32, 60, 158, 190, 227, 246, 247, 287, 328, 375, 429, 494, 551, 559, 578, 688, 754, 807, 852, 892, 919, 933, 962, 977, 998, 1002, 1004, 1029, 1099, 1122, 1161, 1190, 1209, 1220, 1234, 1276, 1327, 1368, 1372, 1400, 1408, 1425, 1427, 1448, 1492, 1499, 1512, 1516, 1684, 1728, 2988, 3017, 3032, 3036, 3087, 3106, 3109, 3112, 3118, 3155, 3167, 3188, 3190
Zero-point energy: 5.394 eV
Entropy at 298.15 K (vibrations below 60 cm^-1 counted as 60): 417.3 J/(mol K)
Rotational constants (GHz): 2.111, 0.691, 0.669